## Deprotonation enthalpies, calculated (isolated molecules, 298.15 K, ±0.5 kcal/mol)

### O=C(O)CC(=O)CCO

ion formed	atom	deprotonation enthalpy (kcal/mol)
O=C(O)[CH-]C(=O)CCO	C	323.0
O=C([O-])CC(=O)CCO	O	327.0
O=C(O)CC(=O)[CH-]CO	C	333.4

### CSC(CN)CS

ion formed	atom	deprotonation enthalpy (kcal/mol)
CSC(CN)C[S-]	S	345.4

### CC(C)(C)C1CCC1=O

ion formed	atom	deprotonation enthalpy (kcal/mol)
CC(C)(C)C1C[CH-]C1=O	C	363.0
CC(C)(C)[C-]1CCC1=O	C	364.0

### C#CCNC(=O)C(C)N

ion formed	atom	deprotonation enthalpy (kcal/mol)
C#CC[N-]C(=O)C(C)N	N	351.8
[C-]#CCNC(=O)C(C)N	C	370.0
C#CCNC(=O)[C-](C)N	C	374.2

### NCSCO

ion formed	atom	deprotonation enthalpy (kcal/mol)
NCSC[O-]	O	355.9

### Nc1cncc(CO)c1

ion formed	atom	deprotonation enthalpy (kcal/mol)
[NH-]c1cncc(CO)c1	N	357.7
Nc1cncc(C[O-])c1	O	365.6

### N#Cc1ccnc(N)n1

ion formed	atom	deprotonation enthalpy (kcal/mol)
N#Cc1ccnc([NH-])n1	N	348.8

### NNC1CNC(N)N1

ion formed	atom	deprotonation enthalpy (kcal/mol)
NNC1CNC(N)[N-]1	N	375.0
NNC1C[N-]C(N)N1	N	379.5
[NH-]NC1CNC(N)N1	N	381.7
[NH-]C1NCC(NN)N1	N	383.3
N[N-]C1CNC(N)N1	N	383.4

### COC(=O)CN=CSC

ion formed	atom	deprotonation enthalpy (kcal/mol)
COC(=O)[CH-]N=CSC	C	354.1